Reaction enthalpies from bond strengths (computed, gas phase, 298.15 K, bond dissociation enthalpies in kcal/mol, from a machine-learned potential, ±0.5 kcal/mol)

CCCOc1nnno1 + ClCl → Cl + CC(Cl)COc1nnno1
Broken: H-C in CCCOc1nnno1 99.3, Cl-Cl in ClCl 57.8
Formed: H-Cl in Cl 103.0, C-Cl in CC(Cl)COc1nnno1 83.2
ΔH = 157.1 - 186.2 = -29.1 kcal/mol

CCCc1c(C)ccc(B(O)O)c1C(C)(O)C(N)=O + F → CF + CCc1c(C)ccc(B(O)O)c1C(C)(O)C(N)=O
Broken: C-C in CCCc1c(C)ccc(B(O)O)c1C(C)(O)C(N)=O 88.1, F-H in F 136.3
Formed: C-F in CF 110.3, C-H in CCc1c(C)ccc(B(O)O)c1C(C)(O)C(N)=O 95.8
ΔH = 224.4 - 206.1 = 18.3 kcal/mol

CCCc1ccccn1 + Cl → CCC(Cl)c1ccccn1 + [H][H]
Broken: C-H in CCCc1ccccn1 88.4, Cl-H in Cl 103.0
Formed: C-Cl in CCC(Cl)c1ccccn1 73.4, H-H in [H][H] 104.1
ΔH = 191.4 - 177.5 = 13.9 kcal/mol